## Computed bonds broken and formed (isolated molecules, 298.15 K, bond dissociation enthalpies in kJ/mol, ±2 kJ/mol)

NC(C(=O)OCC1CC1)[N+](=O)[O-] + water, O -> NC(C(=O)O)[N+](=O)[O-] + hydroxymethylcyclopropane, OCC1CC1; broken C-O in NC(C(=O)OCC1CC1)[N+](=O)[O-] 428.9, O-H in water, O 496.4; formed C-O in NC(C(=O)O)[N+](=O)[O-] 461.5, O-H in hydroxymethylcyclopropane, OCC1CC1 439.3; ΔH 925.3 - 900.8 = 24.5 kJ/mol

NC(C(=O)OCC1CC1)c1ccccc1 + hydrogen chloride, Cl -> O=C(OCC1CC1)C(Cl)c1ccccc1 + ammonia, N; broken C-N in NC(C(=O)OCC1CC1)c1ccccc1 296.4, Cl-H in hydrogen chloride, Cl 431.1; formed C-Cl in O=C(OCC1CC1)C(Cl)c1ccccc1 272.4, N-H in ammonia, N 448.6; ΔH 727.5 - 721.0 = 6.5 kJ/mol

NC(C(=O)OCC=O)C1CC1 + chlorine, ClCl -> hydrogen chloride, Cl + NC(C(=O)OCC=O)C1(Cl)CC1; broken H-C in NC(C(=O)OCC=O)C1CC1 446.0, Cl-Cl in chlorine, ClCl 242.0; formed H-Cl in hydrogen chloride, Cl 431.1, C-Cl in NC(C(=O)OCC=O)C1(Cl)CC1 377.7; ΔH 688.0 - 808.8 = -120.8 kJ/mol